Conformers of Sc1ccc(-c2ccco2)s1 (calculated, isolated molecules, atoms numbered as in the SMILES, hydrogens last, ±0.1 kcal/mol)

conformer  shape                                 energy above the lowest (kcal/mol)
1          H12-S1-C2-C3 106°; C4-C5-C6-C7 6°     0.00
2          H12-S1-C2-C3 -180°; C4-C5-C6-C7 179°  1.32
3          H12-S1-C2-C3 1°; C4-C5-C6-C7 179°     1.74
4          H12-S1-C2-C3 0°; C4-C5-C6-C7 0°       2.10